Computed enthalpies of isomers (gas phase, 298.15 K, machine-learned potential, ±0.2 kcal/mol)

C6H11N3O2

isomer,relative enthalpy (kcal/mol)
NC(=O)[C@@]12N[C@@H]1CC[C@@H]2NO,0.0
NC(=O)[C@@]12N[C@@H]1CC[C@H]2NO,1.0

C10H15FN8O

isomer,relative enthalpy (kcal/mol)
N#CN1CC[C@@H]2N[C@H](NCn3ncnc3CN)O[C@@]21F,0.0
N#CN1CC[C@@H]2N[C@@H](NCn3ncnc3CN)O[C@@]21F,0.8
N#CN1CC[C@@H]2N[C@@H](NCn3ncnc3CN)O[C@]21F,16.2
N#CN1CC[C@@H]2N[C@H](NCn3ncnc3CN)O[C@]21F,17.1

C5H5BrF3NO3

isomer,relative enthalpy (kcal/mol)
O=[N+]([O-])[C@@]1(Br)CC[C@@H]1OC(F)(F)F,0.0
O=[N+]([O-])[C@@]1(Br)CC[C@H]1OC(F)(F)F,0.7